# Conformers, calculated (gas phase, atoms numbered as in the SMILES, hydrogens last, ±0.1 kcal/mol)

## O=C(O)C/C=N\C(=O)Cc1ccccc1

conformer: shape | relative energy (kcal/mol)
- 1: O1-C2-O3-H16 -1°; O1-C2-C4-C5 7°; C2-C4-C5-N6 136°; C5-N6-C7-O8 77°; N6-C7-C9-C10 79° | 0.00
- 2: O1-C2-O3-H16 0°; O1-C2-C4-C5 -11°; C2-C4-C5-N6 -153°; C5-N6-C7-O8 78°; N6-C7-C9-C10 76° | 0.56
- 3: O1-C2-O3-H16 1°; O1-C2-C4-C5 -154°; C2-C4-C5-N6 124°; C5-N6-C7-O8 75°; N6-C7-C9-C10 73° | 1.26
- 4: O1-C2-O3-H16 3°; O1-C2-C4-C5 -169°; C2-C4-C5-N6 116°; C5-N6-C7-O8 72°; N6-C7-C9-C10 64° | 1.38

## O=C(O)CCC(=O)/N=C\C1CC1

- 1: O1-C2-O3-H13 1°; O1-C2-C4-C5 -12°; C2-C4-C5-C6 -67°; C4-C5-C6-O7 -11°; C5-C6-N8-C9 -102° | 0.00
- 2: O1-C2-O3-H13 -1°; O1-C2-C4-C5 -3°; C2-C4-C5-C6 -62°; C4-C5-C6-O7 158°; C5-C6-N8-C9 126° | 1.97
- 3: O1-C2-O3-H13 -1°; O1-C2-C4-C5 19°; C2-C4-C5-C6 69°; C4-C5-C6-O7 5°; C5-C6-N8-C9 -108° | 2.46

## O=C(O)CCC(=O)/N=C/C1CCC1

- 1: O1-C2-O3-H14 -1°; O1-C2-C4-C5 0°; C2-C4-C5-C6 64°; C4-C5-C6-O7 31°; C5-C6-N8-C9 120° | 0.00
- 2: O1-C2-O3-H14 -1°; O1-C2-C4-C5 1°; C2-C4-C5-C6 64°; C4-C5-C6-O7 30°; C5-C6-N8-C9 120° | 0.12
- 3: O1-C2-O3-H14 -1°; O1-C2-C4-C5 -5°; C2-C4-C5-C6 178°; C4-C5-C6-O7 -7°; C5-C6-N8-C9 -136° | 1.85
- 4: O1-C2-O3-H14 1°; O1-C2-C4-C5 -162°; C2-C4-C5-C6 62°; C4-C5-C6-O7 8°; C5-C6-N8-C9 132° | 2.10

## O=C(O)CCC(=O)/N=C/Cc1ccccc1

- 1: O1-C2-O3-H17 1°; O1-C2-C4-C5 -2°; C2-C4-C5-C6 -63°; C4-C5-C6-O7 -31°; C5-C6-N8-C9 -117° | 0.00
- 2: O1-C2-O3-H17 1°; O1-C2-C4-C5 1°; C2-C4-C5-C6 -64°; C4-C5-C6-O7 -32°; C5-C6-N8-C9 -122° | 0.04
- 3: O1-C2-O3-H17 4°; O1-C2-C4-C5 6°; C2-C4-C5-C6 -60°; C4-C5-C6-O7 155°; C5-C6-N8-C9 125° | 0.13
- 4: O1-C2-O3-H17 3°; O1-C2-C4-C5 5°; C2-C4-C5-C6 -60°; C4-C5-C6-O7 156°; C5-C6-N8-C9 126° | 0.14
- 5: O1-C2-O3-H17 0°; O1-C2-C4-C5 -5°; C2-C4-C5-C6 179°; C4-C5-C6-O7 2°; C5-C6-N8-C9 132° | 1.57

## O=C(O)CCC(=O)/N=C/c1ccc(Cl)cc1

- 1: O1-C2-O3-H17 1°; O1-C2-C4-C5 0°; C2-C4-C5-C6 -63°; C4-C5-C6-O7 -31°; C5-C6-N8-C9 -121° | 0.00
- 2: O1-C2-O3-H17 -1°; O1-C2-C4-C5 2°; C2-C4-C5-C6 63°; C4-C5-C6-O7 28°; C5-C6-N8-C9 125° | 0.01
- 3: O1-C2-O3-H17 -1°; O1-C2-C4-C5 6°; C2-C4-C5-C6 64°; C4-C5-C6-O7 22°; C5-C6-N8-C9 129° | 0.04
- 4: O1-C2-O3-H17 -1°; O1-C2-C4-C5 22°; C2-C4-C5-C6 68°; C4-C5-C6-O7 0°; C5-C6-N8-C9 -143° | 1.15
- 5: O1-C2-O3-H17 0°; O1-C2-C4-C5 0°; C2-C4-C5-C6 180°; C4-C5-C6-O7 0°; C5-C6-N8-C9 179° | 2.31

## O=C(O)CCC(=O)/N=C\c1ccc(Cl)cc1

- 1: O1-C2-O3-H17 1°; O1-C2-C4-C5 -22°; C2-C4-C5-C6 -67°; C4-C5-C6-O7 3°; C5-C6-N8-C9 -96° | 0.00
- 2: O1-C2-O3-H17 -1°; O1-C2-C4-C5 20°; C2-C4-C5-C6 67°; C4-C5-C6-O7 -1°; C5-C6-N8-C9 102° | 0.01
- 3: O1-C2-O3-H17 0°; O1-C2-C4-C5 3°; C2-C4-C5-C6 -177°; C4-C5-C6-O7 6°; C5-C6-N8-C9 90° | 2.48
- 4: O1-C2-O3-H17 0°; O1-C2-C4-C5 2°; C2-C4-C5-C6 -176°; C4-C5-C6-O7 0°; C5-C6-N8-C9 -85° | 2.49
- 5: O1-C2-O3-H17 -1°; O1-C2-C4-C5 -22°; C2-C4-C5-C6 -82°; C4-C5-C6-O7 -131°; C5-C6-N8-C9 88° | 3.31